**Reaction enthalpies from bond strengths, calculated (isolated molecules, 298.15 K, bond dissociation enthalpies in kJ/mol, machine-learned potential, ±2 kJ/mol)**

CCc1cccc(C(=O)OCO)c1 + ClCl -> O=C(OCO)c1cccc(CCl)c1 + CCl; broken C-C in CCc1cccc(C(=O)OCO)c1 326.4, Cl-Cl in ClCl 242.0; formed C-Cl in O=C(OCO)c1cccc(CCl)c1 299.3, C-Cl in CCl 349.7; ΔH 568.4 - 649.0 = -80.6 kJ/mol

C=CCCCCC(=O)O + Cl -> O=C(O)CCCCl + C=CC; broken C-C in C=CCCCCC(=O)O 312.9, Cl-H in Cl 431.1; formed C-Cl in O=C(O)CCCCl 358.7, C-H in C=CC 365.6; ΔH 744.0 - 724.3 = 19.7 kJ/mol

CSC=CC(C=O)C(C)(C)C + [H][H] -> CSC=CCC(C)(C)C + C=O; broken C-C in CSC=CC(C=O)C(C)(C)C 272.2, H-H in [H][H] 435.4; formed C-H in CSC=CCC(C)(C)C 350.0, C-H in C=O 368.5; ΔH 707.6 - 718.5 = -10.9 kJ/mol

CC(=O)Cc1cccc(OP(=O)(O)O)c1 + C -> COP(=O)(O)O + CC(=O)Cc1ccccc1; broken O-C in CC(=O)Cc1cccc(OP(=O)(O)O)c1 453.5, C-H in C 438.0; formed O-C in COP(=O)(O)O 381.5, C-H in CC(=O)Cc1ccccc1 471.2; ΔH 891.5 - 852.7 = 38.8 kJ/mol